Conformers (calculated, isolated molecules, atoms numbered as in the SMILES, hydrogens last, ±0.004 eV)

CC/C(COc1ccccc1)=N\O:

conformer  shape                                                                                       relative energy (eV)
1          C1-C2-C3-C4 -102°; C2-C3-C4-O5 48°; C3-C4-O5-C6 75°; C4-O5-C6-C7 0°; C3-N12-O13-H26 179°    0.000
2          C1-C2-C3-C4 90°; C2-C3-C4-O5 51°; C3-C4-O5-C6 75°; C4-O5-C6-C7 0°; C3-N12-O13-H26 -177°     0.021
3          C1-C2-C3-C4 101°; C2-C3-C4-O5 -55°; C3-C4-O5-C6 176°; C4-O5-C6-C7 1°; C3-N12-O13-H26 -179°  0.036
4          C1-C2-C3-C4 93°; C2-C3-C4-O5 61°; C3-C4-O5-C6 -176°; C4-O5-C6-C7 -2°; C3-N12-O13-H26 -178°  0.043

CC/C(Cc1ccc(C#N)cc1)=N\O:

conformer  shape                                                                       relative energy (eV)
1          C1-C2-C3-C4 -100°; C2-C3-C4-C5 64°; C3-C4-C5-C6 -112°; C3-N13-O14-H26 177°  0.000
2          C1-C2-C3-C4 95°; C2-C3-C4-C5 69°; C3-C4-C5-C6 61°; C3-N13-O14-H26 -180°     0.005
3          C1-C2-C3-C4 51°; C2-C3-C4-C5 61°; C3-C4-C5-C6 58°; C3-N13-O14-H26 179°      0.035

CC/C(Cc1ccc(N)cc1)=N/O:

conformer  shape                                                                                         relative energy (eV)
1          C1-C2-C3-C4 176°; C2-C3-C4-C5 -80°; C3-C4-C5-C6 106°; C7-C8-N9-H23 155°; C3-N12-O13-H27 177°  0.000
2          C1-C2-C3-C4 73°; C2-C3-C4-C5 78°; C3-C4-C5-C6 64°; C7-C8-N9-H23 27°; C3-N12-O13-H27 -178°     0.003
3          C1-C2-C3-C4 66°; C2-C3-C4-C5 72°; C3-C4-C5-C6 66°; C7-C8-N9-H23 156°; C3-N12-O13-H27 -179°    0.004

CC/C(Cc1ccc([N+](=O)[O-])cc1)=N/O:

conformer  shape                                                                                          relative energy (eV)
1          C1-C2-C3-C4 175°; C2-C3-C4-C5 -80°; C3-C4-C5-C6 127°; C7-C8-N9-O10 -179°; C3-N14-O15-H27 177°  0.000
2          C1-C2-C3-C4 -73°; C2-C3-C4-C5 -81°; C3-C4-C5-C6 -62°; C7-C8-N9-O10 -2°; C3-N14-O15-H27 178°    0.003
3          C1-C2-C3-C4 -61°; C2-C3-C4-C5 89°; C3-C4-C5-C6 -136°; C7-C8-N9-O10 1°; C3-N14-O15-H27 -176°    0.005
4          C1-C2-C3-C4 -71°; C2-C3-C4-C5 -81°; C3-C4-C5-C6 -55°; C7-C8-N9-O10 180°; C3-N14-O15-H27 177°   0.006

CC/C(Cc1ccc([N+](=O)[O-])cc1)=N\O:

conformer  shape                                                                                         relative energy (eV)
1          C1-C2-C3-C4 -101°; C2-C3-C4-C5 63°; C3-C4-C5-C6 68°; C7-C8-N9-O10 179°; C3-N14-O15-H27 178°   0.000
2          C1-C2-C3-C4 95°; C2-C3-C4-C5 67°; C3-C4-C5-C6 -121°; C7-C8-N9-O10 177°; C3-N14-O15-H27 -179°  0.006
3          C1-C2-C3-C4 95°; C2-C3-C4-C5 70°; C3-C4-C5-C6 65°; C7-C8-N9-O10 1°; C3-N14-O15-H27 -179°      0.007
4          C1-C2-C3-C4 46°; C2-C3-C4-C5 61°; C3-C4-C5-C6 56°; C7-C8-N9-O10 -178°; C3-N14-O15-H27 178°    0.035

CCC/C(=N\O)B(O)O:

conformer  shape                                                                                                                      relative energy (eV)
1          C1-C2-C3-C4 179°; C2-C3-C4-N5 85°; C4-N5-O6-H17 178°; C3-C4-B7-O8 179°; C4-B7-O8-H18 0°; hydrogen bond O8-H···N5 2.29 Å    0.000
2          C1-C2-C3-C4 -60°; C2-C3-C4-N5 -79°; C4-N5-O6-H17 -178°; C3-C4-B7-O8 2°; C4-B7-O8-H18 180°; hydrogen bond O9-H···N5 2.28 Å  0.016
3          C1-C2-C3-C4 180°; C2-C3-C4-N5 87°; C4-N5-O6-H17 179°; C3-C4-B7-O8 179°; C4-B7-O8-H18 0°; hydrogen bond O8-H···N5 2.27 Å    0.129